## Reaction energies, calculated (gas phase, 298.15 K, ±0.04 eV)

reaction: ΔH (eV)
- NC(=O)c1cc(NC(=O)c2nnns2)n[nH]1 + water, O -> ammonia, N + O=C(O)c1cc(NC(=O)c2nnns2)n[nH]1: 0.118
- NC(=O)c1cc(NC(=O)c2nnns2)n[nH]1 + nitric acid, O[N+](=O)[O-] -> NC(=O)c1[nH]nc(NC(=O)c2nnns2)c1[N+](=O)[O-] + water, O: -1.002
- NC(=O)c1cc(NC(=O)c2nnns2)n[nH]1 + chlorine, ClCl -> NC(=O)c1[nH]nc(NC(=O)c2nnns2)c1Cl + hydrogen chloride, Cl: -0.906
- NC(=O)c1cc(NC(=O)c2nnns2)n[nH]1 + water, O -> NC(=O)c1cc(N)n[nH]1 + O=C(O)c1nnns1: 0.435
- NC(=O)c1ccc(C#CC(=O)Nc2nnno2)cn1 + hydrogen, [H][H] -> NC(=O)c1ccc(C=CC(=O)Nc2nnno2)cn1: -2.023
- NC(=O)c1ccc(C#CC(=O)Nc2nnno2)cn1 + nitric acid, O[N+](=O)[O-] -> NC(=O)c1cc([N+](=O)[O-])c(C#CC(=O)Nc2nnno2)cn1 + water, O: -0.954
- NC(=O)c1ccc(C#CC(=O)Nc2nnno2)cn1 + methane, C -> CC#Cc1ccc(C(N)=O)nc1 + O=CNc1nnno1: 0.028
- NC(=O)c1ccc(C#CC(=O)Nc2nnno2)cn1 + methane, C -> Cc1ccc(C#CC(=O)Nc2nnno2)cn1 + formamide, NC=O: 0.422
- NC(=O)c1ccc2c(NO)ccnc2n1 + methane, C -> Cc1ccc2c(NO)ccnc2n1 + formamide, NC=O: 0.490
- NC(=O)c1ccc2c(NO)ccnc2n1 + nitric acid, O[N+](=O)[O-] -> NC(=O)c1ccc2c(NO)cc([N+](=O)[O-])nc2n1 + water, O: -1.216
- NC(=O)c1ccc2c(NO)ccnc2n1 + water, O -> ammonia, N + O=C(O)c1ccc2c(NO)ccnc2n1: 0.159
- NC(=O)c1ccc2c(NO)ccnc2n1 + nitric acid, O[N+](=O)[O-] -> NC(=O)c1nc2nccc(NO)c2cc1[N+](=O)[O-] + water, O: -0.850
- NC(=O)c1ccc2c[nH]c(CC(Cl)c3c[nH]c(NO)n3)c2n1 + water, O -> ammonia, N + O=C(O)c1ccc2c[nH]c(CC(Cl)c3c[nH]c(NO)n3)c2n1: 0.161
- NC(=O)c1ccc2c[nH]c(CC(Cl)c3c[nH]c(NO)n3)c2n1 -> NC(=O)c1ccc2c[nH]c(C=Cc3c[nH]c(NO)n3)c2n1 + hydrogen chloride, Cl: 0.296
- NC(=O)c1ccc2c[nH]c(CC(Cl)c3c[nH]c(NO)n3)c2n1 + nitric acid, O[N+](=O)[O-] -> NC(=O)c1nc2c(CC(Cl)c3c[nH]c(NO)n3)[nH]cc2cc1[N+](=O)[O-] + water, O: -0.916
- NC(=O)c1ccc2c[nH]c(CC(Cl)c3c[nH]c(NO)n3)c2n1 + nitric acid, O[N+](=O)[O-] -> NC(=O)c1ccc2c[nH]c(CC(Cl)c3nc(NO)[nH]c3[N+](=O)[O-])c2n1 + water, O: -1.138
- NC(=O)c1cccc(C(F)F)c1 + chlorine, ClCl -> NC(=O)c1cccc(C(F)(F)Cl)c1 + hydrogen chloride, Cl: -1.283
- NC(=O)c1cccc(C(F)F)c1 + water, O -> ammonia, N + O=C(O)c1cccc(C(F)F)c1: 0.011
- NC(=O)c1cccc(C(F)F)c1 + nitric acid, O[N+](=O)[O-] -> NC(=O)c1ccc([N+](=O)[O-])c(C(F)F)c1 + water, O: -1.095
- NC(=O)c1cccc(C(F)F)c1 + methane, C -> Cc1cccc(C(F)F)c1 + formamide, NC=O: 0.341
- NC(=O)c1cccc(N)c1CCc1ccccc1 + chlorine, ClCl -> NC(=O)c1cccc(N)c1CC(Cl)c1ccccc1 + hydrogen chloride, Cl: -1.314
- NC(=O)c1cccc(N)c1CCc1ccccc1 + water, O -> ammonia, N + Nc1cccc(C(=O)O)c1CCc1ccccc1: 0.129
- NC(=O)c1cccc(N)c1CCc1ccccc1 + methane, C -> Cc1cccc(N)c1CCc1ccccc1 + formamide, NC=O: 0.373
- NC(=O)c1cccc(N)c1CCc1ccccc1 + chlorine, ClCl -> NC(=O)c1cccc(N)c1CCc1cccc(Cl)c1 + hydrogen chloride, Cl: -1.286
- NC(=O)c1cccc(OC2CCNC2)c1 + chlorine, ClCl -> NC(=O)c1cc(OC2CCNC2)ccc1Cl + hydrogen chloride, Cl: -1.159
- NC(=O)c1cccc(OC2CCNC2)c1 + nitric acid, O[N+](=O)[O-] -> NC(=O)c1ccc([N+](=O)[O-])c(OC2CCNC2)c1 + water, O: -1.030
- NC(=O)c1cccc(OC2CCNC2)c1 + chlorine, ClCl -> NC(=O)c1cccc(OC2CCNC2Cl)c1 + hydrogen chloride, Cl: -1.508
- NC(=O)c1cccc(OC2CCNC2)c1 + water, O -> ammonia, N + O=C(O)c1cccc(OC2CCNC2)c1: 0.040